## Computed geometry of O/N=C\c1cnco1, C4H4N2O2 (gas phase, Å, at the energy minimum)

Rotational constants (GHz): 5.921, 1.499, 1.196

12
O/N=C\c1cnco1
O -0.283 1.814 -1.514
N -1.171 0.787 -1.832
C -1.043 -0.202 -1.027
C -0.127 -0.320 0.080
C 0.845 0.434 0.663
N 1.391 -0.268 1.726
C 0.740 -1.382 1.734
O -0.197 -1.504 0.776
H -0.485 2.474 -2.181
H -1.705 -1.034 -1.221
H 1.177 1.416 0.389
H 0.858 -2.214 2.406